# Computed enthalpies of isomers (gas phase, 298.15 K)

## C3H8BNO3Si (±1.7 kJ/mol)

isomer: enthalpy above the lowest of these (kJ/mol)
- N#CCCO[SiH2]B(O)O: 0.0
- O=C(CB(O)O)/N=C\[SiH3]: 68.2

## C4H4BrNO (±0.7 kJ/mol)

- C#C/C(CBr)=N\O: 0.0
- C#C/C(CBr)=N/O: 5.0

## C13H12ClNO2Si (±3 kJ/mol)

- O=[N+]([O-])c1ccc(C[SiH2]c2ccc(Cl)cc2)cc1: 0.0
- O=[N+]([O-])c1ccc([SiH2]Cc2ccc(Cl)cc2)cc1: 4.5